Distorted molecules: calculated positions (Å) and forces (eV/Å, ±0.009); atoms in the order of the SMILES, hydrogens last

C[Si](C)(C)CC(=O)c1ccc(Cl)cc1

Energy above the relaxed shape: 11.249 eV

atom x y z Fx Fy Fz
C1 1.774 -0.603 -0.616 2.746 -7.288 2.485
Si2 1.631 -0.715 1.231 -4.725 1.707 -3.877
C3 2.443 0.644 1.951 -22.677 0.700 3.939
C4 2.004 -2.233 1.887 2.719 -6.205 -6.635
C5 -0.301 -0.758 1.463 -2.100 3.988 3.439
C6 -1.347 0.702 1.138 7.797 0.934 -0.802
O7 -1.021 1.777 1.766 -2.527 -3.987 -1.719
C8 -1.466 0.717 -0.451 -3.239 15.389 12.402
C9 -2.051 2.051 -0.701 -0.389 -5.119 -8.087
C10 -2.543 2.347 -2.049 0.884 0.483 1.937
C11 -2.546 1.218 -2.852 1.579 -3.599 0.301
Cl12 -2.950 1.317 -4.486 -0.653 0.364 -1.312
C13 -2.038 -0.156 -2.463 -1.319 3.366 -1.360
C14 -1.494 -0.237 -1.156 -1.726 -10.704 -10.753
H15 1.301 -1.377 -1.243 0.251 -0.181 0.635
H16 2.842 -0.693 -0.735 0.581 0.170 -0.756
H17 1.441 0.193 -0.982 -2.411 7.095 -2.690
H18 2.293 0.393 3.043 -0.186 0.276 -0.543
H19 1.908 1.640 1.896 0.663 -1.141 -0.376
H20 3.244 0.711 1.946 23.171 2.103 -1.183
H21 1.483 -3.230 0.993 0.940 3.055 2.588
H22 3.037 -2.635 1.654 -0.466 0.982 0.208
H23 1.851 -2.628 2.758 -1.542 -1.694 5.239
H24 -0.927 -1.560 1.181 -0.045 -1.259 -0.461
H25 -0.442 -0.641 2.586 0.288 -0.714 -0.814
H26 -1.977 2.832 -0.159 0.644 4.628 4.601
H27 -2.811 3.426 -2.460 0.411 -2.608 1.088
H28 -2.178 -0.961 -3.256 0.487 1.089 1.506
H29 -1.265 -1.204 -0.889 0.844 -1.826 1.002

O=C(O)C[C@H]1C=CCC[C@@H]1c1cccs1

Energy above the relaxed shape: 2.117 eV

atom x y z Fx Fy Fz
O1 -3.092 0.333 1.807 -0.046 -0.002 0.023
C2 -2.966 0.680 0.662 0.044 -0.041 0.088
O3 -3.949 1.311 -0.015 0.058 -0.014 -0.043
C4 -1.737 0.507 -0.185 0.399 0.074 -0.183
C5 -0.714 -0.443 0.425 -0.629 0.173 2.442
C6 -1.234 -1.855 0.442 0.231 -0.021 -0.067
C7 -0.503 -2.922 0.112 -0.012 0.010 -0.028
C8 0.948 -2.844 -0.261 -0.299 0.289 -0.080
C9 1.543 -1.491 0.106 1.110 -0.676 2.186
C10 0.681 -0.315 -0.019 -2.145 -1.404 -10.267
C11 1.259 0.989 -0.208 0.784 1.198 1.985
C12 1.596 1.862 -1.205 -0.167 -0.332 -0.263
C13 2.203 3.057 -0.726 -0.066 -0.123 0.043
C14 2.315 3.072 0.632 0.070 0.077 0.292
S15 1.688 1.638 1.331 0.441 0.933 0.208
H16 -4.682 1.407 0.605 -0.008 0.001 0.013
H17 -1.303 1.502 -0.315 -0.010 0.001 -0.019
H18 -2.044 0.171 -1.177 0.063 -0.021 -0.026
H19 -0.545 -0.123 1.458 -1.039 -0.031 0.690
H20 -2.266 -1.989 0.742 0.036 0.075 -0.022
H21 -0.968 -3.902 0.120 0.006 0.022 0.000
H22 1.497 -3.645 0.238 0.045 0.089 0.032
H23 1.061 -3.024 -1.334 -0.009 0.059 -0.021
H24 2.526 -1.365 -0.348 -0.168 0.251 -0.022
H25 1.677 -1.428 1.190 0.779 -0.960 0.490
H26 0.401 -0.498 -1.405 0.554 0.396 2.612
H27 1.412 1.651 -2.249 -0.015 -0.031 -0.008
H28 2.535 3.865 -1.360 -0.017 -0.034 -0.007
H29 2.731 3.842 1.260 0.009 0.042 -0.045